## Computed reaction thermochemistry (isolated molecules, 298.15 K, ±3 kJ/mol)

reaction: heat of reaction (kJ/mol); ΔG (kJ/mol); log10 K
O=C1CC(C2CO2)CO1 + O ⇌ O=C1CC(C(O)CO)CO1: -94.9; -52.4; 9.2
O=C1CC(C2CO2)CO1 + ClCl ⇌ O=C1CC(C2(Cl)CO2)CO1 + Cl: -130.6; -127.9; 22.4
O=C1CC(C2CO2)CO1 + ClCl ⇌ O=C1CC(Cl)(C2CO2)CO1 + Cl: -124.3; -122.0; 21.4
O=C1CC(CCO)CO1 + ClCl ⇌ O=C1CC(Cl)(CCO)CO1 + Cl: -130.2; -125.8; 22.0
O=C1CC(CCO)CO1 ⇌ O=CCC1COC(=O)C1 + [H][H]: 71.5; 35.8; -6.3
O=C1CC(CCO)CO1 + ClCl ⇌ O=C1CC(CCO)C(Cl)O1 + Cl: -131.3; -128.1; 22.4
O=C1CC(CCO)CO1 + C ⇌ CCC1COC(=O)C1 + CO: 25.0; 16.7; -2.9
O=C1CC(CCl)CO1 ⇌ C=C1COC(=O)C1 + Cl: 61.5; 15.7; -2.8
O=C1CC(CCl)CO1 + ClCl ⇌ O=C1CC(Cl)(CCl)CO1 + Cl: -122.9; -119.2; 20.9
O=C1CC(CCl)CO1 + ClCl ⇌ O=C1CC(C(Cl)Cl)CO1 + Cl: -111.0; -108.7; 19.1
O=C1CC(CCl)CO1 + C ⇌ CC1COC(=O)C1 + CCl: 15.4; 9.9; -1.7
O=C1CC(CF)CO1 + C ⇌ CC1COC(=O)C1 + CF: 21.2; 16.1; -2.8
O=C1CC(CF)CO1 + ClCl ⇌ O=C1CC(C(F)Cl)CO1 + Cl: -127.2; -124.6; 21.8
O=C1CC(CF)CO1 + ClCl ⇌ O=C1OCC(CF)C1Cl + Cl: -105.8; -103.6; 18.1
O=C1CC(CO)CO1 ⇌ O=CC1COC(=O)C1 + [H][H]: 81.5; 44.3; -7.8
O=C1CC(CO)CO1 + ClCl ⇌ O=C1CC(Cl)(CO)CO1 + Cl: -129.9; -125.4; 22.0
O=C1CC(CO)CO1 + ClCl ⇌ O=C1OCC(CO)C1Cl + Cl: -108.1; -106.0; 18.6
O=C1CC(CO)CO1 ⇌ C=C1COC(=O)C1 + O: 39.0; -8.4; 1.5
O=C1CC(F)CO1 + ClCl ⇌ O=C1CC(F)(Cl)CO1 + Cl: -122.5; -119.5; 20.9
O=C1CC(F)CO1 + ClCl ⇌ O=C1OCC(F)C1Cl + Cl: -100.1; -97.8; 17.1
O=C1CC(O)CO1 ⇌ O=C1COC(=O)C1 + [H][H]: 69.2; 30.8; -5.4
O=C1CC(O)CO1 + ClCl ⇌ O=C1OCC(O)C1Cl + Cl: -107.5; -103.9; 18.2
O=C1CC(O)CO1 + ClCl ⇌ O=C1CC(O)C(Cl)O1 + Cl: -132.4; -128.6; 22.5
O=C1CC(O)CO1 ⇌ O=C1CC=CO1 + O: 35.3; -11.2; 2.0
O=C1CC(S)CO1 + ClCl ⇌ O=C1CC(S)(Cl)CO1 + Cl: -115.5; -112.1; 19.6
O=C1CC(S)CO1 + ClCl ⇌ O=C1CC(S)C(Cl)O1 + Cl: -131.4; -128.7; 22.5
O=C1CCCO1 + ClCl ⇌ O=C1CCC(Cl)O1 + Cl: -132.4; -130.0; 22.8
O=C1CCCO1 + ClCl ⇌ O=C1CC(Cl)CO1 + Cl: -118.7; -116.5; 20.4
O=C1OCCC1B(O)O + ClCl ⇌ O=C1OCCC1(Cl)B(O)O + Cl: -106.5; -103.7; 18.2
O=C1OCCC1B(O)O + ClCl ⇌ O=C1OC(Cl)CC1B(O)O + Cl: -130.9; -128.6; 22.5
O=C1OCCC1C(F)F + ClCl ⇌ O=C1OCC(Cl)C1C(F)F + Cl: -112.7; -110.2; 19.3
O=C1OCCC1C(F)F + C ⇌ CC1CCOC1=O + FCF: 28.2; 21.1; -3.7
O=C1OCCC1C(F)F + ClCl ⇌ O=C1OCCC1C(F)(F)Cl + Cl: -114.8; -110.8; 19.4
O=C1OCCC1CCl + ClCl ⇌ O=C1OCCC1C(Cl)Cl + Cl: -109.8; -106.6; 18.7
O=C1OCCC1CCl + C ⇌ CC1CCOC1=O + CCl: 15.3; 10.1; -1.8
O=C1OCCC1CCl + ClCl ⇌ O=C1OC(Cl)CC1CCl + Cl: -129.6; -126.3; 22.1
O=C1OCCC1CCl ⇌ C=C1CCOC1=O + Cl: 58.5; 14.3; -2.5